Conformers, calculated (isolated molecules, atoms numbered as in the SMILES, hydrogens last, from a machine-learned potential, ±0.4 kJ/mol):

**C=C[C@@H](C)OC(=O)C[N+](=O)[O-]**

conformer  shape                                                                                      relative energy (kJ/mol)
1          C1-C2-C3-C4 131°; C2-C3-O5-C6 83°; C3-O5-C6-O7 3°; O5-C6-C8-N9 -175°; C6-C8-N9-O10 -94°    0.0
2          C1-C2-C3-C4 117°; C2-C3-O5-C6 156°; C3-O5-C6-O7 -5°; O5-C6-C8-N9 -40°; C6-C8-N9-O10 121°   0.9
3          C1-C2-C3-C4 118°; C2-C3-O5-C6 155°; C3-O5-C6-O7 0°; O5-C6-C8-N9 -178°; C6-C8-N9-O10 88°    0.9
4          C1-C2-C3-C4 -118°; C2-C3-O5-C6 156°; C3-O5-C6-O7 0°; O5-C6-C8-N9 -177°; C6-C8-N9-O10 -92°  1.9

**CC(=O)c1ccc2nc(C#N)[nH]c2c1**

conformer  shape              relative energy (kJ/mol)
1          C1-C2-C4-C5 0°     0.0
2          C1-C2-C4-C5 -179°  2.7